# Bond lengths and angles (calculated, gas phase, atoms numbered as in the SMILES, hydrogens last)

## Cc1cc([N+](=O)[O-])ccc1NNC(C)(C)C

bond: length (Å)
C1-C2: 1.501
C2:C3: 1.384
C3:C4: 1.389
C4-N5: 1.457
N5=O6: 1.224
N5-O7: 1.225
C4:C8: 1.385
C8:C9: 1.385
C9:C10: 1.398
C10-N11: 1.385
N11-N12: 1.403
N12-C13: 1.475
C13-C14: 1.521
C13-C15: 1.528
C13-C16: 1.521
C10:C2: 1.411
C1-H17: 1.092
C1-H18: 1.087
C1-H19: 1.093
C3-H20: 1.080
C8-H21: 1.078
C9-H22: 1.078
N11-H23: 1.008
N12-H24: 1.015
C14-H25: 1.089
C14-H26: 1.089
C14-H27: 1.090
C15-H28: 1.090
C15-H29: 1.090
C15-H30: 1.092
C16-H31: 1.089
C16-H32: 1.092
C16-H33: 1.089

angle: value (degrees)
C1-C2-C3: 120.8
C1-C2-C10: 120.4
C3-C2-C10: 118.8
C2-C3-C4: 120.2
C3-C4-N5: 119.1
C3-C4-C8: 121.5
N5-C4-C8: 119.4
C4-N5-O6: 117.9
C4-N5-O7: 117.9
O6-N5-O7: 124.3
C4-C8-C9: 119.0
C8-C9-C10: 120.3
C9-C10-N11: 121.4
C9-C10-C2: 120.2

## Cc1cc([Si](C)(C)C)c(B(O)O)cc1C(N)=O

bond: length (Å)
C1-C2: 1.502
C2:C3: 1.396
C3:C4: 1.400
C4-Si5: 1.893
Si5-C6: 1.870
Si5-C7: 1.865
Si5-C8: 1.872
C4:C9: 1.414
C9-B10: 1.568
B10-O11: 1.362
B10-O12: 1.368
C9:C13: 1.398
C13:C14: 1.395
C14-C15: 1.496
C15-N16: 1.367
C15=O17: 1.217
C14:C2: 1.399
C1-H18: 1.088
C1-H19: 1.088
C1-H20: 1.088
C3-H21: 1.083
C6-H22: 1.088
C6-H23: 1.092
C6-H24: 1.091
C7-H25: 1.091
C7-H26: 1.092
C7-H27: 1.088
C8-H28: 1.091
C8-H29: 1.091
C8-H30: 1.092
O11-H31: 0.961
O12-H32: 0.958
C13-H33: 1.085
N16-H34: 1.004
N16-H35: 1.003

angle: value (degrees)
C1-C2-C3: 119.6
C1-C2-C14: 122.9
C3-C2-C14: 117.5
C2-C3-C4: 124.1
C3-C4-Si5: 117.3
C3-C4-C9: 117.7
Si5-C4-C9: 125.0
C4-Si5-C6: 110.4
C4-Si5-C7: 111.0
C4-Si5-C8: 108.1
C6-Si5-C7: 111.7
C6-Si5-C8: 107.3
C7-Si5-C8: 108.2
C4-C9-B10: 125.3

## Cc1cc2[nH]cnc2cc1NC[C@H]1CCOC1

bond: length (Å)
C1-C2: 1.501
C2:C3: 1.383
C3:C4: 1.394
C4:N5: 1.382
N5:C6: 1.367
C6:N7: 1.306
N7:C8: 1.388
C8:C9: 1.398
C9:C10: 1.389
C10-N11: 1.394
N11-C12: 1.446
C12-C13: 1.524
C13-C14: 1.542
C14-C15: 1.539
C15-O16: 1.428
O16-C17: 1.422
C10:C2: 1.427
C17-C13: 1.527
C8:C4: 1.397
C1-H18: 1.093
C1-H19: 1.092
C1-H20: 1.088
C3-H21: 1.082
N5-H22: 1.002
C6-H23: 1.077
C9-H24: 1.079
N11-H25: 1.009
C12-H26: 1.100
C12-H27: 1.093
C13-H28: 1.090
C14-H29: 1.088
C14-H30: 1.088
C15-H31: 1.087
C15-H32: 1.093
C17-H33: 1.089
C17-H34: 1.096

angle: value (degrees)
C1-C2-C3: 120.4
C1-C2-C10: 119.2
C3-C2-C10: 120.4
C2-C3-C4: 118.2
C3-C4-N5: 133.2
C3-C4-C8: 121.9
N5-C4-C8: 104.9
C4-N5-C6: 106.5
N5-C6-N7: 113.7
C6-N7-C8: 104.4
N7-C8-C9: 129.2
N7-C8-C4: 110.5
C9-C8-C4: 120.3
C8-C9-C10: 118.3

## Cc1cc2c(C)cc(N(Cc3cncs3)C(=O)O)cc2nn1

bond: length (Å)
C1-C2: 1.496
C2:C3: 1.374
C3:C4: 1.403
C4:C5: 1.428
C5-C6: 1.500
C5:C7: 1.369
C7:C8: 1.420
C8-N9: 1.425
N9-C10: 1.464
C10-C11: 1.495
C11:C12: 1.365
C12:N13: 1.372
N13:C14: 1.301
C14:S15: 1.720
N9-C16: 1.361
C16=O17: 1.211
C16-O18: 1.350
C8:C19: 1.365
C19:C20: 1.416
C20:N21: 1.363
N21:N22: 1.299
N22:C2: 1.364
C20:C4: 1.411
S15:C11: 1.721
C1-H23: 1.088
C1-H24: 1.089
C1-H25: 1.088
C3-H26: 1.081
C6-H27: 1.087
C6-H28: 1.090
C6-H29: 1.091
C7-H30: 1.082
C10-H31: 1.088
C10-H32: 1.086
C12-H33: 1.080
C14-H34: 1.079
O18-H35: 0.963
C19-H36: 1.081

angle: value (degrees)
C1-C2-C3: 123.1
C1-C2-N22: 114.7
C3-C2-N22: 122.2
C2-C3-C4: 118.7
C3-C4-C5: 124.5
C3-C4-C20: 115.7
C5-C4-C20: 119.8
C4-C5-C6: 120.3
C4-C5-C7: 118.3
C6-C5-C7: 121.4
C5-C7-C8: 121.8
C7-C8-N9: 119.6
C7-C8-C19: 120.6
N9-C8-C19: 119.6

## Cc1cc2c(/C=N/O)ccnc2cc1/C=N/O

bond: length (Å)
C1-C2: 1.501
C2:C3: 1.375
C3:C4: 1.416
C4:C5: 1.429
C5-C6: 1.464
C6=N7: 1.279
N7-O8: 1.397
C5:C9: 1.378
C9:C10: 1.409
C10:N11: 1.311
N11:C12: 1.365
C12:C13: 1.410
C13:C14: 1.378
C14-C15: 1.463
C15=N16: 1.279
N16-O17: 1.401
C14:C2: 1.431
C12:C4: 1.417
C1-H18: 1.089
C1-H19: 1.088
C1-H20: 1.088
C3-H21: 1.078
C6-H22: 1.088
O8-H23: 0.960
C9-H24: 1.082
C10-H25: 1.083
C13-H26: 1.082
C15-H27: 1.088
O17-H28: 0.960

angle: value (degrees)
C1-C2-C3: 118.8
C1-C2-C14: 122.5
C3-C2-C14: 118.7
C2-C3-C4: 122.8
C3-C4-C5: 124.8
C3-C4-C12: 118.1
C5-C4-C12: 117.1
C4-C5-C6: 126.7
C4-C5-C9: 117.5
C6-C5-C9: 115.7
C5-C6-N7: 124.4
C6-N7-O8: 109.7
C5-C9-C10: 120.5
C9-C10-N11: 123.7

## Cc1cc2c(/C=N\c3nccc4c[nH]cc34)cccc2cn1

bond: length (Å)
C1-C2: 1.497
C2:C3: 1.372
C3:C4: 1.413
C4:C5: 1.425
C5-C6: 1.483
C6=N7: 1.277
N7-C8: 1.405
C8:N9: 1.305
N9:C10: 1.375
C10:C11: 1.365
C11:C12: 1.420
C12:C13: 1.386
C13:N14: 1.369
N14:C15: 1.361
C15:C16: 1.386
C5:C17: 1.377
C17:C18: 1.410
C18:C19: 1.370
C19:C20: 1.414
C20:C21: 1.418
C21:N22: 1.310
N22:C2: 1.366
C20:C4: 1.412
C16:C8: 1.423
C16:C12: 1.431
C1-H23: 1.089
C1-H24: 1.090
C1-H25: 1.089
C3-H26: 1.079
C6-H27: 1.089
C10-H28: 1.081
C11-H29: 1.080
C13-H30: 1.074
N14-H31: 1.004
C15-H32: 1.074
C17-H33: 1.083
C18-H34: 1.080
C19-H35: 1.082
C21-H36: 1.085

angle: value (degrees)
C1-C2-C3: 121.8
C1-C2-N22: 115.6
C3-C2-N22: 122.6
C2-C3-C4: 120.4
C3-C4-C5: 124.3
C3-C4-C20: 117.0
C5-C4-C20: 118.7
C4-C5-C6: 123.7
C4-C5-C17: 119.2
C6-C5-C17: 117.2
C5-C6-N7: 129.5
C6-N7-C8: 120.7
N7-C8-N9: 120.0
N7-C8-C16: 117.6